Conformers of CC(=O)C/C=C/[C@@H]1C[C@@H]1C(C)=O (computed, isolated molecules, atoms numbered as in the SMILES, hydrogens last, machine-learned potential, ±0.1 kcal/mol):

| conformer | shape | ΔE (kcal/mol) |
| --- | --- | --- |
| 1 | C1-C2-C4-C5 -86°; C2-C4-C5-C6 109°; C5-C6-C7-C8 -153°; C8-C9-C10-C11 162° | 0.00 |
| 2 | C1-C2-C4-C5 -86°; C2-C4-C5-C6 108°; C5-C6-C7-C8 -155°; C8-C9-C10-C11 166° | 0.01 |
| 3 | C1-C2-C4-C5 85°; C2-C4-C5-C6 -115°; C5-C6-C7-C8 -150°; C8-C9-C10-C11 163° | 0.17 |
| 4 | C1-C2-C4-C5 -49°; C2-C4-C5-C6 -108°; C5-C6-C7-C8 -6°; C8-C9-C10-C11 176° | 0.81 |
| 5 | C1-C2-C4-C5 78°; C2-C4-C5-C6 9°; C5-C6-C7-C8 -158°; C8-C9-C10-C11 161° | 1.42 |